Torsional profiles, calculated (isolated molecules, the rest relaxed at each angle, atoms numbered as in the SMILES, hydrogens last, machine-learned potential, ±0.4 kJ/mol)

C#CCCC#N

C2-C3-C4-C5 angle (degrees)	relative energy (kJ/mol)
-150	6.8
-120	14.6
-90	7.9
-60	3.0
-30	12.4
0	21.1
30	12.4
60	3.0
90	7.9
120	14.6
150	6.8
180	0.0

CC#Cc1ccc(-c2cccs2)[nH]1

C6-C7-C8-C9 angle (degrees)	relative energy (kJ/mol)
-150	0.0
-120	4.4
-90	8.9
-60	4.2
-30	0.2
0	1.2
30	0.2
60	4.2
90	8.9
120	4.4
150	0.0
180	0.5

C1=CCN(Oc2ccccc2)C=C1

C3-N4-O5-C6 angle (degrees)	relative energy (kJ/mol)
-150	3.5
-120	0.7
-90	0.5
-60	12.8
-30	29.5
0	42.9
30	29.5
60	12.8
90	0.5
120	0.7
150	3.5
180	15.1

CC(=S)c1ccncc1

C1-C2-C4-C5 angle (degrees)	relative energy (kJ/mol)
-150	1.7
-120	8.2
-90	14.2
-60	8.2
-30	1.8
0	0.0
30	1.8
60	8.2
90	14.2
120	8.2
150	1.7
180	0.0

CC1(C(=O)O)OCCO1

C1-C2-C3-O4 angle (degrees)	relative energy (kJ/mol)
-150	16.0
-120	10.5
-90	1.8
-60	0.1
-30	3.7
0	11.5
30	3.7
60	0.1
90	1.8
120	10.5
150	16.0
180	17.0